# Bond dissociation enthalpies of FC(F)(F)c1ccsc1, computed (gas phase, 298.15 K, machine-learned potential, ±0.5 kcal/mol)

bond: radicals formed, bond dissociation enthalpy (kcal/mol)
C-F: [F] + F[C](F)c1ccsc1, 120.5
C-H: FC(F)(F)c1[c]scc1 + [H], 119.5
C-H: FC(F)(F)c1c[c]sc1 + [H], 118.4
C-H: FC(F)(F)c1[c]csc1 + [H], 116.9
C-C: F[C](F)F + [c]1ccsc1, 113.1